Computed electron affinities of radicals (gas phase, 298.15 K, ±0.5 kcal/mol):

radical            anion               electron affinity (kcal/mol)
CCN(C)C(=O)CC[NH]  CCN(C)C(=O)CC[NH-]  25.7
CCN(C)C(=O)[CH]CN  CCN(C)C(=O)[CH-]CN  39.4
CO[CH]C(=O)CC=O    CO[CH-]C(=O)CC=O    43.7
COCC(=O)[CH]C=O    COCC(=O)[CH-]C=O    69.4